**Calculated proton affinities (isolated molecules, 298.15 K, ±0.5 kcal/mol)**

N#CCCCC(F)(F)F

ion formed	atom	proton affinity (kcal/mol)
[NH+]#CCCCC(F)(F)F	N	188.7

N#CCCCC1CC1

ion formed	atom	proton affinity (kcal/mol)
[NH+]#CCCCC1CC1	N	193.2